## Conformers (computed, gas phase, atoms numbered as in the SMILES, hydrogens last, ±0.4 kJ/mol)

### C=C(O[C@H]1CCC[C@H]1C(N)=O)c1ccc(C)c(SC)c1

{"conformer": "1", "shape": "C1-C2-O3-C4 -5°; C2-O3-C4-C5 86°; C7-C8-C9-N10 -170°; C8-C9-N10-H31 -171°; C1-C2-C12-C13 -20°", "relative_energy_kj_per_mol": 0.00}
{"conformer": "2", "shape": "C1-C2-O3-C4 1°; C2-O3-C4-C5 79°; C7-C8-C9-N10 72°; C8-C9-N10-H31 176°; C1-C2-C12-C13 29°", "relative_energy_kj_per_mol": 11.41}
{"conformer": "3", "shape": "C1-C2-O3-C4 2°; C2-O3-C4-C5 78°; C7-C8-C9-N10 77°; C8-C9-N10-H31 13°; C1-C2-C12-C13 -155°", "relative_energy_kj_per_mol": 11.67}
{"conformer": "4", "shape": "C1-C2-O3-C4 -124°; C2-O3-C4-C5 74°; C7-C8-C9-N10 -13°; C8-C9-N10-H31 175°; C1-C2-C12-C13 -147°", "relative_energy_kj_per_mol": 18.97}
{"conformer": "5", "shape": "C1-C2-O3-C4 -124°; C2-O3-C4-C5 64°; C7-C8-C9-N10 -177°; C8-C9-N10-H31 -27°; C1-C2-C12-C13 -142°", "relative_energy_kj_per_mol": 22.59}

### C=C(O[C@H]1CCC[C@@H]1C(N)=O)c1ccc(C)c(SC)c1

{"conformer": "1", "shape": "C1-C2-O3-C4 -2°; C2-O3-C4-C5 170°; C7-C8-C9-N10 106°; C8-C9-N10-H31 15°; C1-C2-C12-C13 20°", "relative_energy_kj_per_mol": 0.00}
{"conformer": "2", "shape": "C1-C2-O3-C4 -1°; C2-O3-C4-C5 169°; C7-C8-C9-N10 -1°; C8-C9-N10-H31 8°; C1-C2-C12-C13 21°", "relative_energy_kj_per_mol": 8.26}
{"conformer": "3", "shape": "C1-C2-O3-C4 -2°; C2-O3-C4-C5 170°; C7-C8-C9-N10 99°; C8-C9-N10-H31 176°; C1-C2-C12-C13 22°", "relative_energy_kj_per_mol": 8.91}
{"conformer": "4", "shape": "C1-C2-O3-C4 -5°; C2-O3-C4-C5 78°; C7-C8-C9-N10 177°; C8-C9-N10-H31 10°; C1-C2-C12-C13 -17°", "relative_energy_kj_per_mol": 9.08}
{"conformer": "5", "shape": "C1-C2-O3-C4 -3°; C2-O3-C4-C5 172°; C7-C8-C9-N10 1°; C8-C9-N10-H31 177°; C1-C2-C12-C13 157°", "relative_energy_kj_per_mol": 17.15}

### CS/C(O)=C/C(=O)Cc1ccc(Cl)cc1

{"conformer": "1", "shape": "C1-S2-C3-O4 0°; S2-C3-O4-H19 -180°; C3-C5-C6-O7 0°; C5-C6-C8-C9 88°; C6-C8-C9-C10 70°; hydrogen bond O4-H···O7 1.55 Å", "relative_energy_kj_per_mol": 0.00}
{"conformer": "2", "shape": "C1-S2-C3-O4 2°; S2-C3-O4-H19 179°; C3-C5-C6-O7 0°; C5-C6-C8-C9 -72°; C6-C8-C9-C10 -67°; hydrogen bond O4-H···O7 1.56 Å", "relative_energy_kj_per_mol": 0.34}
{"conformer": "3", "shape": "C1-S2-C3-O4 -1°; S2-C3-O4-H19 -180°; C3-C5-C6-O7 0°; C5-C6-C8-C9 -34°; C6-C8-C9-C10 -73°; hydrogen bond O4-H···O7 1.53 Å", "relative_energy_kj_per_mol": 0.53}
{"conformer": "4", "shape": "C1-S2-C3-O4 -179°; S2-C3-O4-H19 -180°; C3-C5-C6-O7 0°; C5-C6-C8-C9 -27°; C6-C8-C9-C10 -76°; hydrogen bond O4-H···O7 1.58 Å", "relative_energy_kj_per_mol": 1.60}